Reaction enthalpies from bond strengths, calculated (isolated molecules, 298.15 K, bond dissociation enthalpies in kJ/mol, machine-learned potential, ±3 kJ/mol):

O=NOCC(O)CCc1ccccc1 + chloromethane (CCl) → methane (C) + O=NOCC(O)CCc1ccccc1Cl
Broken: H-C in O=NOCC(O)CCc1ccccc1 470, C-Cl in chloromethane (CCl) 350
Formed: H-C in methane (C) 438, C-Cl in O=NOCC(O)CCc1ccccc1Cl 402
ΔH = 820 - 840 = -20 kJ/mol